Isomers (calculated, isolated molecules, 298.15 K, ±0.02 eV)

C3H3FN4O:

isomer: ΔH relative to the lowest isomer listed (eV)
- NC(=O)n1nncc1F: 1.236
- Cn1nnc(C(=O)F)n1: 1.503
- NC(=O)c1nc(F)n[nH]1: 0.000
- O=C(CF)n1cnnn1: 2.119
- O/N=C\n1cc(F)nn1: 3.492

C8H5N3O2:

- O=C(c1ccccc1)c1nnon1: 3.203
- O=C(O)c1ncnc2cccnc12: 0.030
- O=C(O)c1cc2nccnc2cn1: 0.000
- O=C(c1ccon1)c1ncccn1: 2.455
- O=C(c1ccccc1)c1nnno1: 2.732
- O=C(O)c1ncc2cnccc2n1: 0.057
- O=[N+]([O-])c1cc2ccccc2nn1: 4.089
- O=[N+]([O-])c1cccc2nccnc12: 3.364
- O=[N+]([O-])c1ccc2ncncc2c1: 2.962
- O=C(O)c1ccc2nnccc2n1: 0.803
- O=[N+]([O-])c1cccc2ncncc12: 3.122
- [N-]=[N+]=NC(=O)c1ccc(C=O)cc1: 1.865

C14H16FN:

- C=CC[C@H](C=C)N/C=C\c1ccc(F)cc1: 2.042
- C=C[C@H](N/C=C\c1ccc(F)cc1)C(=C)C: 1.955
- CC(C)(C)c1ccc(-c2ccc(F)cc2)[nH]1: 0.000